Conformers, computed (isolated molecules, atoms numbered as in the SMILES, hydrogens last, ±0.1 kcal/mol)

O=C(N[C@H]1CSCC[C@@H]2CCCC[C@@H]21)C1CCCC1:

| conformer | shape | energy above the lowest (kcal/mol) |
| --- | --- | --- |
| 1 | O1-C2-N3-C4 -6°; C2-N3-C4-C5 124°; O1-C2-C15-C16 93°; C8 on C9 axial; C4 on C14 equatorial | 0.00 |
| 2 | O1-C2-N3-C4 -4°; C2-N3-C4-C5 123°; O1-C2-C15-C16 -59°; C8 on C9 equatorial; C4 on C14 axial | 0.23 |
| 3 | O1-C2-N3-C4 -4°; C2-N3-C4-C5 126°; O1-C2-C15-C16 -171°; C8 on C9 axial; C4 on C14 equatorial | 1.21 |
| 4 | O1-C2-N3-C4 -1°; C2-N3-C4-C5 -58°; O1-C2-C15-C16 -54°; C8 on C9 axial; C4 on C14 equatorial | 1.26 |
| 5 | O1-C2-N3-C4 5°; C2-N3-C4-C5 -60°; O1-C2-C15-C16 -118°; C8 on C9 axial; C4 on C14 equatorial | 1.27 |

O=C[C@H]([SiH3])/C=C/[C@H]1CO1:

| conformer | shape | energy above the lowest (kcal/mol) |
| --- | --- | --- |
| 1 | O1-C2-C3-Si4 100°; C2-C3-C5-C6 -154°; C5-C6-C7-C8 151° | 0.00 |
| 2 | O1-C2-C3-Si4 -89°; C2-C3-C5-C6 -139°; C5-C6-C7-C8 152° | 0.88 |
| 3 | O1-C2-C3-Si4 102°; C2-C3-C5-C6 -142°; C5-C6-C7-C8 -65° | 0.94 |
| 4 | O1-C2-C3-Si4 -92°; C2-C3-C5-C6 -136°; C5-C6-C7-C8 -69° | 1.18 |
| 5 | O1-C2-C3-Si4 -8°; C2-C3-C5-C6 33°; C5-C6-C7-C8 -70° | 1.86 |

O=C[C@H]([SiH3])/C=C/[C@@H]1CO1:

| conformer | shape | energy above the lowest (kcal/mol) |
| --- | --- | --- |
| 1 | O1-C2-C3-Si4 100°; C2-C3-C5-C6 -145°; C5-C6-C7-C8 -153° | 0.00 |
| 2 | O1-C2-C3-Si4 98°; C2-C3-C5-C6 -148°; C5-C6-C7-C8 70° | 1.11 |
| 3 | O1-C2-C3-Si4 -91°; C2-C3-C5-C6 -136°; C5-C6-C7-C8 69° | 1.16 |
| 4 | O1-C2-C3-Si4 -12°; C2-C3-C5-C6 33°; C5-C6-C7-C8 -154° | 1.49 |
| 5 | O1-C2-C3-Si4 -11°; C2-C3-C5-C6 35°; C5-C6-C7-C8 71° | 2.04 |

O=C(/C=C/B(O)O)CCc1ccccc1:

| conformer | shape | energy above the lowest (kcal/mol) |
| --- | --- | --- |
| 1 | O1-C2-C3-C4 163°; C3-C4-B5-O6 144°; C4-B5-O6-H18 -4°; C4-B5-O7-H19 177°; O1-C2-C8-C9 -77° | 0.00 |
| 2 | O1-C2-C3-C4 -180°; C3-C4-B5-O6 0°; C4-B5-O6-H18 0°; C4-B5-O7-H19 180°; O1-C2-C8-C9 -94° | 1.53 |
| 3 | O1-C2-C3-C4 166°; C3-C4-B5-O6 133°; C4-B5-O6-H18 -4°; C4-B5-O7-H19 -4°; O1-C2-C8-C9 -78° | 1.61 |
| 4 | O1-C2-C3-C4 0°; C3-C4-B5-O6 163°; C4-B5-O6-H18 180°; C4-B5-O7-H19 -4°; O1-C2-C8-C9 -15° | 1.78 |